Computed bond strengths of O=[N+]([O-])c1ccc([N+](=O)[O-])cc1 (isolated molecules, 298.15 K, ±2 kJ/mol)

| bond | radicals formed | bond dissociation enthalpy (kJ/mol) |
| --- | --- | --- |
| C-H | O=[N+]([O-])c1[c]cc([N+](=O)[O-])cc1 + [H] | 486.9 |
| C-N | O=[N+][O-] + O=[N+]([O-])c1cc[c]cc1 | 298.3 |